Geometry, computed (gas phase, Å, at the energy minimum)

CO[C@@H](C)C[N+](=O)[O-], C4H9NO3:

17
C4H9NO3
C -0.602 -1.950 0.720
O -0.460 -0.549 0.844
C -0.041 0.075 -0.353
N 1.836 1.058 0.916
H -0.890 -2.324 1.698
H 0.693 -0.559 -0.859
O 2.617 0.215 0.500
H -0.016 1.970 0.680
C 0.638 1.355 0.072
H 1.008 1.914 -0.785
C -1.209 0.378 -1.276
H -1.919 1.038 -0.780
H -0.864 0.853 -2.194
H -1.727 -0.539 -1.548
H 0.344 -2.408 0.422
H -1.375 -2.218 -0.004
O 1.967 1.692 1.949

Rotational constants (GHz): 3.195, 1.391, 1.175

CN(C)[C@@H](O)/C=C\CC(=O)O, C7H13NO3:

24
C7H13NO3
H -2.781 -0.373 0.026
H -1.826 1.085 0.369
C -0.275 -0.501 -1.103
O 2.606 2.215 1.989
H -0.957 -2.160 1.723
H 2.172 -0.032 -0.132
H 3.103 1.458 -0.340
H -2.139 -0.079 1.658
C 2.134 1.056 -0.059
C 1.060 1.615 -0.948
H -0.721 1.432 -2.044
N -0.689 -0.673 0.286
H 0.636 -1.097 -1.219
H 0.148 -2.587 0.414
C 1.910 1.432 1.403
O -1.244 -0.932 -2.046
C 0.004 0.942 -1.408
O 0.876 0.827 1.993
H 0.394 0.246 1.350
C -1.938 0.027 0.594
C -0.787 -2.081 0.651
H 1.160 2.661 -1.210
H -1.612 -2.591 0.140
H -1.234 -1.890 -2.087

Rotational constants (GHz): 1.801, 0.736, 0.609